Reaction enthalpies from bond strengths (calculated, gas phase, 298.15 K, bond dissociation enthalpies in kJ/mol, machine-learned potential, ±2 kJ/mol)

CNc1cccc(CO)c1 + N (ammonia) -> Nc1cccc(CO)c1 + CN (methylamine); broken C-N in CNc1cccc(CO)c1 421.3, N-H in N (ammonia) 448.6; formed C-N in Nc1cccc(CO)c1 435.9, N-H in CN (methylamine) 416.3; ΔH 869.9 - 852.2 = 17.7 kJ/mol

CS(=O)(=O)CC(=O)C=CCc1ccccc1 + CCl (chloromethane) -> CC(=O)CS(C)(=O)=O + ClC=CCc1ccccc1; broken C-C in CS(=O)(=O)CC(=O)C=CCc1ccccc1 422.4, C-Cl in CCl (chloromethane) 349.7; formed C-C in CC(=O)CS(C)(=O)=O 368.8, C-Cl in ClC=CCc1ccccc1 401.1; ΔH 772.1 - 769.9 = 2.2 kJ/mol